# Calculated bond dissociation enthalpies (gas phase, 298.15 K, from a machine-learned potential, ±2 kJ/mol)

## CC(C)C1CCC1CN

bond: radicals formed, bond dissociation enthalpy (kJ/mol)
C-H: [CH2]C(C)C1CCC1CN + hydrogen atom ([H]), 426.7
N-H: CC(C)C1CCC1C[NH] + hydrogen atom ([H]), 419.1
C-H: CC(C)C1C[CH]C1CN + hydrogen atom ([H]), 418.9
C-H: CC(C)C1[CH]CC1CN + hydrogen atom ([H]), 418.9
C-H: CC(C)C1CC[C]1CN + hydrogen atom ([H]), 416.6
C-H: CC(C)[C]1CCC1CN + hydrogen atom ([H]), 413.5
C-H: C[C](C)C1CCC1CN + hydrogen atom ([H]), 405.2
C-H: CC(C)C1CCC1[CH]N + hydrogen atom ([H]), 381.3
C-C: isopropyl radical (C[CH]C) + NCC1[CH]CC1, 374.5
C-C: methyl radical ([CH3]) + C[CH]C1CCC1CN, 369.9
C-N: [CH2]C1CCC1C(C)C + amino radical ([NH2]), 352.9
C-C: CC(C)C1[CH]CC1 + [CH2]N, 349.7

## CC(C)C1CCC1c1ccc(N)cc1

C-H: CC(C)C1CCC1c1c[c]c(N)cc1 + hydrogen atom ([H]), 472.3
C-H: CC(C)C1CCC1c1[c]cc(N)cc1 + hydrogen atom ([H]), 468.0
C-C: CC(C)C1[CH]CC1 + Nc1cc[c]cc1, 441.9
C-N: CC(C)C1CCC1c1cc[c]cc1 + amino radical ([NH2]), 434.6
C-H: [CH2]C(C)C1CCC1c1ccc(N)cc1 + hydrogen atom ([H]), 425.6
C-H: CC(C)C1[CH]CC1c1ccc(N)cc1 + hydrogen atom ([H]), 421.1
C-H: CC(C)C1C[CH]C1c1ccc(N)cc1 + hydrogen atom ([H]), 419.8
C-H: CC(C)[C]1CCC1c1ccc(N)cc1 + hydrogen atom ([H]), 414.8
C-H: C[C](C)C1CCC1c1ccc(N)cc1 + hydrogen atom ([H]), 405.8
C-C: isopropyl radical (C[CH]C) + Nc1ccc(C2[CH]CC2)cc1, 378.3
N-H: CC(C)C1CCC1c1ccc([NH])cc1 + hydrogen atom ([H]), 375.0
C-C: methyl radical ([CH3]) + C[CH]C1CCC1c1ccc(N)cc1, 368.3
C-H: CC(C)C1CC[C]1c1ccc(N)cc1 + hydrogen atom ([H]), 366.1

## CC1CCC1C

C-H: CC1[CH]CC1C + hydrogen atom ([H]), 421.0
C-H: [CH2]C1CCC1C + hydrogen atom ([H]), 419.5
C-H: C[C]1CCC1C + hydrogen atom ([H]), 412.1
C-C: methyl radical ([CH3]) + CC1[CH]CC1, 381.4

## CC1CCC1C(N)=O

N-H: CC1CCC1C([NH])=O + hydrogen atom ([H]), 469.5
C-H: CC1[CH]CC1C(N)=O + hydrogen atom ([H]), 422.4
C-H: CC1C[CH]C1C(N)=O + hydrogen atom ([H]), 421.7
C-H: [CH2]C1CCC1C(N)=O + hydrogen atom ([H]), 419.6
C-H: C[C]1CCC1C(N)=O + hydrogen atom ([H]), 411.6
C-N: CC1CCC1[C]=O + amino radical ([NH2]), 411.6
C-H: CC1CC[C]1C(N)=O + hydrogen atom ([H]), 393.6
C-C: methyl radical ([CH3]) + NC(=O)C1[CH]CC1, 383.0
C-C: CC1[CH]CC1 + N[C]=O, 372.9

## CC1CCC1CC(=O)O

O-H: CC1CCC1CC([O])=O + hydrogen atom ([H]), 457.5
C-O: CC1CCC1C[C]=O + hydroxyl radical ([OH]), 457.2
C-H: CC1C[CH]C1CC(=O)O + hydrogen atom ([H]), 421.8
C-H: [CH2]C1CCC1CC(=O)O + hydrogen atom ([H]), 420.0
C-H: CC1[CH]CC1CC(=O)O + hydrogen atom ([H]), 419.9
C-H: CC1CC[C]1CC(=O)O + hydrogen atom ([H]), 415.3
C-H: C[C]1CCC1CC(=O)O + hydrogen atom ([H]), 411.7
C-H: CC1CCC1[CH]C(=O)O + hydrogen atom ([H]), 388.3
C-C: [CH2]C1CCC1C + O=[C]O, 385.4
C-C: methyl radical ([CH3]) + O=C(O)CC1[CH]CC1, 381.6
C-C: CC1[CH]CC1 + [CH2]C(=O)O, 367.6

## CCC1CCC1C#N

C-C: CCC1[CH]CC1 + [C]#N, 515.2
C-H: CCC1C[CH]C1C#N + hydrogen atom ([H]), 426.0
C-H: [CH2]CC1CCC1C#N + hydrogen atom ([H]), 425.9
C-H: CCC1[CH]CC1C#N + hydrogen atom ([H]), 422.6
C-H: CC[C]1CCC1C#N + hydrogen atom ([H]), 418.1
C-H: C[CH]C1CCC1C#N + hydrogen atom ([H]), 411.2
C-H: CCC1CC[C]1C#N + hydrogen atom ([H]), 387.8
C-C: ethyl radical ([CH2]C) + N#CC1[CH]CC1, 385.2
C-C: methyl radical ([CH3]) + [CH2]C1CCC1C#N, 373.7

## CCC1CCC1P(C)C

C-H: [CH2]CC1CCC1P(C)C + hydrogen atom ([H]), 424.7
C-H: CCC1[CH]CC1P(C)C + hydrogen atom ([H]), 420.8
C-H: CCC1C[CH]C1P(C)C + hydrogen atom ([H]), 414.6
C-H: C[CH]C1CCC1P(C)C + hydrogen atom ([H]), 409.9
C-H: CC[C]1CCC1P(C)C + hydrogen atom ([H]), 407.6
C-H: [CH2]P(C)C1CCC1CC + hydrogen atom ([H]), 406.4
C-H: CCC1CC[C]1P(C)C + hydrogen atom ([H]), 398.0
C-C: ethyl radical ([CH2]C) + CP(C)C1[CH]CC1, 371.7
C-C: methyl radical ([CH3]) + [CH2]C1CCC1P(C)C, 370.5
C-P: CCC1CCC1[P]C + methyl radical ([CH3]), 309.5
C-P: CCC1[CH]CC1 + C[P]C, 309.5

## CN(C)C1CCC1C1CCC1

C-H: CN(C)C1[CH]CC1C1CCC1 + hydrogen atom ([H]), 423.7
C-H: CN(C)C1CCC1C1C[CH]C1 + hydrogen atom ([H]), 419.9
C-H: CN(C)C1C[CH]C1C1CCC1 + hydrogen atom ([H]), 419.5
C-H: CN(C)C1CCC1C1[CH]CC1 + hydrogen atom ([H]), 419.1
C-H: CN(C)C1CC[C]1C1CCC1 + hydrogen atom ([H]), 414.0
C-H: CN(C)C1CCC1[C]1CCC1 + hydrogen atom ([H]), 405.0
C-H: [CH2]N(C)C1CCC1C1CCC1 + hydrogen atom ([H]), 388.9
C-C: CN(C)C1[CH]CC1 + [CH]1CCC1, 387.7
C-H: CN(C)[C]1CCC1C1CCC1 + hydrogen atom ([H]), 386.2
C-N: C[N]C + [CH]1CCC1C1CCC1, 346.6
C-N: methyl radical ([CH3]) + C[N]C1CCC1C1CCC1, 329.2